Computed bond dissociation enthalpies (gas phase, 298.15 K, some bonds left out, ±1.8 kJ/mol)

CN(C)CC(N)=O:

bond: radicals formed | bond dissociation enthalpy (kJ/mol)
C-N: methyl radical ([CH3]) + C[N]CC(N)=O | 326.3
C-N: C[N]C + [CH2]C(N)=O | 326.5
C-C: [CH2]N(C)C + N[C]=O | 338.1
C-H: CN(C)[CH]C(N)=O + hydrogen atom ([H]) | 372.6
C-H: [CH2]N(C)CC(N)=O + hydrogen atom ([H]) | 392.0
C-N: CN(C)C[C]=O + amino radical ([NH2]) | 417.1
N-H: CN(C)CC([NH])=O + hydrogen atom ([H]) | 483.4

COC(=O)C(=O)Cc1ccc(F)cc1:

C-C: COC(=O)[C]=O + [CH2]c1ccc(F)cc1 | 305.9
C-C: CO[C]=O + O=[C]Cc1ccc(F)cc1 | 338.1
C-H: COC(=O)C(=O)[CH]c1ccc(F)cc1 + hydrogen atom ([H]) | 342.7
C-C: [CH2]C(=O)C(=O)OC + Fc1cc[c]cc1 | 403.4
C-O: methoxy radical (C[O]) + O=[C]C(=O)Cc1ccc(F)cc1 | 405.5
C-H: [CH2]OC(=O)C(=O)Cc1ccc(F)cc1 + hydrogen atom ([H]) | 416.7
C-H: COC(=O)C(=O)Cc1[c]cc(F)cc1 + hydrogen atom ([H]) | 474.8
C-H: COC(=O)C(=O)Cc1c[c]c(F)cc1 + hydrogen atom ([H]) | 482.4
C-F: COC(=O)C(=O)Cc1cc[c]cc1 + fluorine atom ([F]) | 529.7

COC(=O)C(C)=O:

C-C: CO[C]=O + acetyl radical (C[C]=O) | 334.0
C-C: COC(=O)[C]=O + methyl radical ([CH3]) | 359.7
C-H: [CH2]C(=O)C(=O)OC + hydrogen atom ([H]) | 397.7
C-O: methoxy radical (C[O]) + CC(=O)[C]=O | 405.4
C-H: [CH2]OC(=O)C(C)=O + hydrogen atom ([H]) | 415.9